# Bonds broken and formed (computed, gas phase, 298.15 K, bond dissociation enthalpies in kJ/mol, ±3 kJ/mol)

CS(=O)(=O)c1cccc(C(=O)NCBr)c1 + C → CC(=O)c1cccc(S(C)(=O)=O)c1 + NCBr; broken C-N in CS(=O)(=O)c1cccc(C(=O)NCBr)c1 406.3, C-H in C 438.0; formed C-C in CC(=O)c1cccc(S(C)(=O)=O)c1 360.7, N-H in NCBr 436.0; ΔH 844.3 - 796.7 = 47.6 kJ/mol

CS(=O)(=O)c1cccc(C(=O)NCC(=O)O)c1 + CCl → C + CS(=O)(=O)c1ccc(Cl)c(C(=O)NCC(=O)O)c1; broken H-C in CS(=O)(=O)c1cccc(C(=O)NCC(=O)O)c1 468.6, C-Cl in CCl 349.7; formed H-C in C 438.0, C-Cl in CS(=O)(=O)c1ccc(Cl)c(C(=O)NCC(=O)O)c1 388.0; ΔH 818.3 - 826.0 = -7.7 kJ/mol

CSCNC(=O)c1cccc(C(C)C)c1 + OO → CC(C)O + CSCNC(=O)c1cccc(O)c1; broken C-C in CSCNC(=O)c1cccc(C(C)C)c1 423.4, O-O in OO 209.5; formed C-O in CC(C)O 398.9, C-O in CSCNC(=O)c1cccc(O)c1 468.7; ΔH 632.9 - 867.6 = -234.7 kJ/mol